Geometry and vibrations, computed (isolated molecules, Å, at the energy minimum)

c1ccc(NC[C@@H]2CCCCC[C@H]3SCCCC[C@H]23)cc1, C19H29NS:

50
c1ccc(NC[C@@H]2CCCCC[C@H]3SCCCC[C@H]23)cc1 C19H29NS
H 0.3666 -3.5183 -3.2591
H 0.8740 -4.9391 -1.3126
H 1.9182 -3.1207 -2.5567
H 2.0944 -3.2451 0.1223
N -1.7440 1.6657 1.1367
H 0.2062 -2.1517 1.7449
H 0.9400 2.1233 -0.2277
H -1.5191 1.6851 2.1196
H -6.8230 2.7983 0.2363
H 3.1056 -1.8509 -1.4773
H 4.5088 1.8666 -0.0101
C 3.5492 1.3875 -0.2115
C -5.1586 2.9676 1.5928
C -3.7274 1.4880 -0.2749
H -3.3461 2.9920 2.7366
C 3.8454 -0.0781 -0.5482
H 0.2781 0.2069 2.0279
C -1.0746 0.5920 0.4247
C 0.8444 -3.0999 -2.3726
H 3.0243 -0.4396 -2.5091
C 2.6482 1.6747 1.0039
C -3.8298 2.6570 1.8272
C 0.3473 0.4084 0.9499
H 3.9511 -0.6368 0.3849
H -5.5345 1.4757 -1.4153
C 0.4854 -3.9298 -1.1504
C -5.0625 1.8119 -0.5025
H 2.0062 -0.8895 0.8550
H -0.6018 -4.0154 -1.0852
C 2.8626 -0.7872 -1.4864
H 1.1717 0.4719 -1.3811
H 3.1419 1.8984 -1.0898
C 1.0492 -0.8147 0.3339
H -1.0295 0.8496 -0.6369
C 0.3164 -2.1164 0.6576
C 1.3855 -0.5744 -1.1548
C -5.7881 2.5507 0.4213
H 2.9357 2.6594 1.3758
C -3.0909 1.9163 0.8938
C 1.1329 1.7177 0.7704
C 1.0126 -3.3986 0.1803
H 4.8244 -0.1306 -1.0284
H 0.8602 -4.1780 0.9286
H -5.7070 3.5397 2.3286
H -1.6438 -0.3397 0.5010
S 0.2852 -1.3797 -2.3595
H 2.8897 0.9743 1.8098
H -0.6918 -2.1017 0.2438
H 0.6994 2.4499 1.4515
H -3.1884 0.9073 -1.0089

Harmonic vibrations (cm^-1): 26, 34, 38, 82, 95, 108, 121, 148, 177, 184, 209, 218, 225, 243, 274, 279, 291, 333, 346, 382, 389, 415, 419, 453, 470, 478, 487, 508, 529, 545, 620, 629, 632, 674, 703, 713, 738, 763, 790, 801, 827, 831, 844, 861, 870, 884, 891, 909, 933, 945, 956, 975, 991, 1003, 1010, 1011, 1032, 1046, 1048, 1056, 1078, 1097, 1099, 1113, 1120, 1128, 1135, 1145, 1158, 1169, 1170, 1196, 1200, 1218, 1231, 1242, 1261, 1273, 1275, 1283, 1293, 1301, 1303, 1323, 1331, 1339, 1345, 1356, 1360, 1364, 1373, 1379, 1384, 1387, 1392, 1395, 1400, 1402, 1411, 1424, 1466, 1470, 1482, 1488, 1491, 1492, 1495, 1502, 1504, 1509, 1518, 1526, 1544, 1636, 1657, 2973, 3007, 3014, 3016, 3018, 3021, 3023, 3025, 3027, 3036, 3048, 3051, 3052, 3056, 3062, 3064, 3066, 3070, 3072, 3084, 3088, 3092, 3105, 3163, 3181, 3189, 3204, 3211, 3572
Zero-point energy: 282.6 kcal/mol
Entropy at 298.15 K (vibrations below 60 cm^-1 counted as 60): 597.1 J/(mol K)
Rotational constants (GHz): 0.435, 0.156, 0.131

C=C(C)C/C(=N\C)c1ccc(C(F)(F)F)cc1, C13H14F3N:

31
C=C(C)C/C(=N\C)c1ccc(C(F)(F)F)cc1 C13H14F3N
H -3.2259 -0.9854 -1.3497
F 3.9366 2.0537 2.9592
C 3.1765 1.0884 3.4850
H -1.6939 2.2721 -2.4733
F 2.6580 1.5644 4.6234
H -1.7493 1.4538 -0.8159
C -0.9095 -0.8275 -0.1193
H 0.4647 -1.1588 -1.7249
H 0.5412 0.0702 -3.9511
C -0.5316 0.2404 -3.8417
H -2.8985 -2.6379 -0.7983
H -0.8072 -1.1003 2.5402
H 1.3373 0.5957 -0.7458
C 2.2249 0.8653 1.1776
H -4.0270 -1.6226 0.0941
C -0.9093 0.3237 -2.3929
H -1.1427 -1.7566 -2.0270
C -1.4816 1.4054 -1.8627
C 0.1535 -0.3282 0.7954
H -1.0364 -0.5993 -4.3231
H -0.7928 1.1521 -4.3736
C 1.2492 0.3849 0.3104
N -2.0308 -1.1457 0.4021
C 2.1107 0.6251 2.5386
C -0.5929 -0.9182 -1.5928
H 3.0631 1.4283 0.7951
H 0.9389 -0.2696 4.1001
C 0.0493 -0.5558 2.1720
C -3.0974 -1.6158 -0.4676
C 1.0220 -0.0884 3.0381
F 4.0008 0.0866 3.8285

Harmonic vibrations (cm^-1): 6, 36, 42, 54, 72, 106, 124, 139, 184, 190, 220, 244, 271, 305, 364, 376, 405, 409, 432, 449, 463, 470, 521, 585, 599, 626, 645, 686, 701, 754, 769, 812, 848, 859, 881, 925, 935, 979, 986, 1002, 1012, 1028, 1036, 1071, 1088, 1096, 1111, 1129, 1161, 1176, 1203, 1207, 1216, 1254, 1330, 1333, 1339, 1360, 1371, 1415, 1431, 1439, 1454, 1482, 1489, 1498, 1505, 1524, 1556, 1622, 1665, 1688, 1707, 3015, 3027, 3036, 3069, 3082, 3086, 3131, 3132, 3144, 3196, 3200, 3216, 3219, 3233
Zero-point energy: 153.3 kcal/mol
Entropy at 298.15 K (vibrations below 60 cm^-1 counted as 60): 548.2 J/(mol K)
Rotational constants (GHz): 0.996, 0.208, 0.185

CN(c1ccccc1)c1nncc2c1CCS2, C13H13N3S:

30
CN(c1ccccc1)c1nncc2c1CCS2 C13H13N3S
C 1.2470 -0.9562 3.2839
C -2.0037 1.9316 0.8226
C -1.1360 0.4709 -0.9144
N -2.6487 0.0284 -2.6139
H 0.2853 -2.7287 2.5484
H 1.7501 0.5444 -0.6890
H 1.4605 -1.1849 -0.5576
C 0.3975 -1.6592 2.4383
H -2.8634 1.3351 1.1337
N -0.9201 1.0965 0.3077
H -1.0014 -1.5360 0.8084
N -2.3678 0.5645 -1.4255
C -0.0832 -0.1546 -1.6061
C -0.3274 -0.9911 1.4564
C 2.1151 -0.5598 -2.5303
H -2.0168 -1.0215 -4.2484
C -1.7105 -0.6073 -3.2986
H 2.3911 0.3828 -3.0000
H 3.0044 -1.1695 -2.3991
C 1.3596 -0.3221 -1.2210
H 2.0310 0.9785 3.7923
C -0.1895 0.3872 1.3010
C -0.3972 -0.7046 -2.8284
H 0.7697 2.1602 2.0229
H -1.6214 2.4870 1.6747
C 0.6610 1.0920 2.1531
C 1.3707 0.4234 3.1410
S 0.9661 -1.4312 -3.6501
H 1.8054 -1.4762 4.0486
H -2.3277 2.6205 0.0495

Harmonic vibrations (cm^-1): 44, 48, 66, 98, 133, 166, 190, 204, 224, 277, 297, 322, 340, 396, 417, 458, 484, 515, 526, 579, 610, 625, 638, 668, 698, 712, 771, 787, 801, 821, 853, 888, 902, 928, 945, 988, 997, 1004, 1007, 1018, 1046, 1093, 1098, 1110, 1147, 1152, 1164, 1172, 1193, 1196, 1200, 1239, 1270, 1304, 1312, 1319, 1344, 1353, 1410, 1453, 1472, 1478, 1487, 1490, 1492, 1514, 1535, 1578, 1587, 1631, 1649, 3034, 3036, 3070, 3104, 3119, 3142, 3162, 3178, 3183, 3192, 3199, 3200, 3210
Zero-point energy: 149.8 kcal/mol
Entropy at 298.15 K (vibrations below 60 cm^-1 counted as 60): 499.1 J/(mol K)
Rotational constants (GHz): 0.716, 0.332, 0.259

CCC/N=C/CN(C)C, C7H16N2:

25
CCC/N=C/CN(C)C C7H16N2
H -1.4033 0.3670 -2.7976
C -3.2678 -0.7370 -1.3425
C -0.1482 -0.8904 0.6656
H -2.1701 -1.4958 0.8162
H -3.7775 0.1603 -0.9587
N -1.8422 -0.7190 -1.0724
H 2.2223 -1.2846 1.0891
H 2.9364 0.4569 -0.6721
C 2.7277 0.7844 1.4580
N 0.4743 -0.1567 1.4901
H 1.9861 -0.7517 2.7624
H -3.7191 -1.6134 -0.8803
H 0.3396 -1.7160 0.1325
C 2.6416 1.2535 0.0135
C -1.5997 -0.6820 0.3613
H -1.9264 0.2610 0.8237
H -0.1492 0.4152 -1.5558
C -1.2244 0.4229 -1.7254
H 3.7625 0.5512 1.7147
C 1.8783 -0.4521 1.7189
H 3.2935 2.1072 -0.1647
H 2.3990 1.5793 2.1283
H 1.6235 1.5503 -0.2347
H -3.4335 -0.7897 -2.4174
H -1.6235 1.3792 -1.3527

Harmonic vibrations (cm^-1): 47, 58, 88, 105, 166, 220, 252, 263, 280, 316, 345, 375, 385, 469, 511, 564, 778, 848, 891, 910, 922, 987, 1030, 1064, 1070, 1098, 1120, 1123, 1130, 1169, 1203, 1213, 1268, 1294, 1305, 1311, 1351, 1377, 1389, 1411, 1416, 1444, 1470, 1487, 1488, 1492, 1496, 1505, 1505, 1507, 1516, 1518, 1728, 2942, 2946, 2964, 2966, 3008, 3033, 3044, 3054, 3071, 3076, 3082, 3087, 3110, 3122, 3123, 3128
Zero-point energy: 143.0 kcal/mol
Entropy at 298.15 K (vibrations below 60 cm^-1 counted as 60): 434.6 J/(mol K)
Rotational constants (GHz): 3.374, 0.715, 0.619

O=C(COCc1cccc2ccccc12)Nc1cncnn1, C16H14N4O2:

36
O=C(COCc1cccc2ccccc12)Nc1cncnn1 C16H14N4O2
C -1.7306 0.1961 1.5145
C 1.7088 -1.2562 1.3512
N -1.4405 -2.5112 -2.0328
C -0.5161 -2.3171 1.4908
C 0.5108 1.2854 1.3711
H 1.1437 3.5283 -0.6764
C -0.1002 2.6569 1.3038
C 2.4839 -0.1307 1.2851
H -3.5695 -0.8708 1.5992
N -1.4285 -1.2089 -1.7636
C 0.2112 3.0676 -1.0076
H 3.5593 -0.2093 1.2161
N 0.8203 -2.4258 -2.7761
H -0.8907 2.7816 2.0403
N -0.4041 0.8144 -1.6264
C -2.4920 -0.9452 1.5637
H -1.2236 1.0494 -1.0831
C 0.8370 -1.1325 -2.5166
H -2.2183 1.1608 1.5049
C -0.3154 -0.5213 -1.9873
H 2.1613 -2.2392 1.3340
H -0.3772 -4.1167 -2.7125
H 2.4971 2.0279 1.2286
C 0.2957 -1.1583 1.4367
C 1.8750 1.1441 1.2951
H 1.7327 -0.5651 -2.7130
C -1.8813 -2.2152 1.5516
H -0.0370 -3.2875 1.4727
H 0.6701 3.4084 1.4969
H -2.4931 -3.1054 1.5754
C -0.3166 0.1231 1.4521
C -0.3325 -3.0562 -2.5126
O 1.6404 1.6193 -2.2689
H -0.2430 3.7120 -1.7612
O -0.7195 2.9410 0.0435
C 0.5823 1.7563 -1.6888

Harmonic vibrations (cm^-1): 9, 25, 56, 56, 67, 87, 123, 148, 173, 184, 228, 246, 260, 340, 345, 396, 404, 429, 450, 471, 475, 502, 518, 535, 542, 556, 603, 609, 636, 666, 691, 723, 741, 745, 778, 792, 804, 814, 871, 875, 890, 924, 930, 947, 969, 974, 988, 991, 995, 1000, 1038, 1049, 1054, 1079, 1096, 1108, 1130, 1153, 1164, 1183, 1188, 1206, 1233, 1248, 1261, 1276, 1294, 1320, 1326, 1368, 1382, 1394, 1400, 1413, 1430, 1459, 1475, 1477, 1498, 1510, 1535, 1554, 1581, 1607, 1629, 1642, 1672, 1765, 3032, 3047, 3105, 3117, 3170, 3175, 3179, 3187, 3199, 3204, 3210, 3212, 3236, 3564
Zero-point energy: 176.4 kcal/mol
Entropy at 298.15 K (vibrations below 60 cm^-1 counted as 60): 563.0 J/(mol K)
Rotational constants (GHz): 0.396, 0.322, 0.256